Bond dissociation enthalpy by substituent (computed, gas phase, 298.15 K, from a machine-learned potential, ±0.5 kcal/mol)

{"substituent": "azido", "molecule": "CC(CCN(C)C)N=[N+]=[N-]", "product": "[CH2]C(CCN(C)C)N=[N+]=[N-] + [H]", "bond_dissociation_enthalpy_kcal_per_mol": 102.7}
{"substituent": "methyl", "molecule": "CC(C)CCN(C)C", "product": "[CH2]C(C)CCN(C)C + [H]", "bond_dissociation_enthalpy_kcal_per_mol": 101.9}
{"substituent": "nitroamino", "molecule": "CC(CCN(C)C)N[N+](=O)[O-]", "product": "[CH2]C(CCN(C)C)N[N+](=O)[O-] + [H]", "bond_dissociation_enthalpy_kcal_per_mol": 102.5}
{"substituent": "mercapto", "molecule": "CC(S)CCN(C)C", "product": "[CH2]C(S)CCN(C)C + [H]", "bond_dissociation_enthalpy_kcal_per_mol": 100.5}
{"substituent": "nitro", "molecule": "CC(CCN(C)C)[N+](=O)[O-]", "product": "[CH2]C(CCN(C)C)[N+](=O)[O-] + [H]", "bond_dissociation_enthalpy_kcal_per_mol": 102.9}
{"substituent": "formyl", "molecule": "CC(C=O)CCN(C)C", "product": "[CH2]C(C=O)CCN(C)C + [H]", "bond_dissociation_enthalpy_kcal_per_mol": 101.5}
{"substituent": "bromo", "molecule": "CC(Br)CCN(C)C", "product": "[CH2]C(Br)CCN(C)C + [H]", "bond_dissociation_enthalpy_kcal_per_mol": 99.7}
{"substituent": "methoxy", "molecule": "COC(C)CCN(C)C", "product": "[CH2]C(CCN(C)C)OC + [H]", "bond_dissociation_enthalpy_kcal_per_mol": 101.8}